Heats of reaction (calculated, isolated molecules, 298.15 K, machine-learned potential, ±0.03 eV)

| reaction | type | reaction enthalpy (eV) |
| --- | --- | --- |
| Sc1cccc(Br)c1 + chlorine (ClCl) = Sc1cccc(Br)c1Cl + hydrogen chloride (Cl) | chlorination of the aromatic ring | -1.170 |